Calculated conformers (isolated molecules, atoms numbered as in the SMILES, hydrogens last, ±0.4 kJ/mol)

C1C[C@@H]2CSCO[C@H]2C1:

| conformer | shape | relative energy (kJ/mol) |
| --- | --- | --- |
| 1 | C2 on C3 equatorial; C9 on C8 equatorial | 0.0 |
| 2 | differs in other angles | 22.4 |

CN(CC#N)[N+](=O)[O-]:

| conformer | shape | relative energy (kJ/mol) |
| --- | --- | --- |
| 1 | C1-N2-C3-C4 63°; C1-N2-N6-O7 23° | 0.0 |
| 2 | C1-N2-C3-C4 57°; C1-N2-N6-O7 160° | 4.9 |
| 3 | C1-N2-C3-C4 -134°; C1-N2-N6-O7 -163° | 10.0 |